Conformers of CC(=O)[C@H]1CO[C@H]2C[C@H]3CC[C@H](CO)C[C@]321 (calculated, isolated molecules, atoms numbered as in the SMILES, hydrogens last, from a machine-learned potential, ±0.4 kJ/mol)

conformer,shape,ΔE (kJ/mol)
1,C1-C2-C4-C5 151°; C11-C12-C13-O14 162°; C12-C13-O14-H34 76°; C8 on C9 axial; C13 on C12 axial; C4 on C16 equatorial; C7 on C16 axial; hydrogen bond O14-H···O3 2.01 Å,0.0
2,C1-C2-C4-C5 151°; C11-C12-C13-O14 56°; C12-C13-O14-H34 66°; C8 on C9 axial; C13 on C12 axial; C4 on C16 equatorial; C7 on C16 axial,7.7
3,C1-C2-C4-C5 -6°; C11-C12-C13-O14 173°; C12-C13-O14-H34 152°; C8 on C9 axial; C13 on C12 axial; C4 on C16 equatorial; C7 on C16 axial,9.3
4,C1-C2-C4-C5 151°; C11-C12-C13-O14 61°; C12-C13-O14-H34 -66°; C8 on C9 axial; C13 on C12 axial; C4 on C16 equatorial; C7 on C16 axial,10.7